Calculated reaction enthalpies from bond strengths (isolated molecules, 298.15 K, bond dissociation enthalpies in kJ/mol, ±1.8 kJ/mol)

FC1COCO1 + hydrogen chloride, Cl → FC1OCOC1Cl + hydrogen, [H][H]
Broken: C-H in FC1COCO1 399, Cl-H in hydrogen chloride, Cl 431
Formed: C-Cl in FC1OCOC1Cl 342, H-H in hydrogen, [H][H] 435
ΔH = 830 - 777 = 53 kJ/mol